Geometry of CC(=O)/C=C\C=N\CN, C6H10N2O (computed, gas phase, Å, at the energy minimum)

Rotational constants (GHz): 5.006, 0.607, 0.559

19
CC(=O)/C=C\C=N\CN C6H10N2O
H -0.9222 0.0961 0.4951
O 0.1862 2.0341 0.8801
C 0.7694 -0.2869 -0.8590
H -2.5259 -1.2592 0.9616
C 1.1054 2.0371 0.0843
H 2.3560 0.9715 -1.3553
N -0.9870 -1.7827 -0.3995
H -3.0024 -2.2190 -0.4486
H 3.0163 2.9985 0.1044
H 1.9318 3.5777 -1.1479
H 1.1413 -1.0617 -1.5184
C -0.4740 -0.6338 -0.1766
C 1.4575 0.8649 -0.7601
H 1.6469 4.0499 0.5469
H -1.8747 -4.0665 0.5033
C -2.2289 -2.0842 0.3069
N -2.1466 -3.2919 1.0942
C 1.9769 3.2509 -0.1085
H -1.4259 -3.1949 1.7972